Reaction energies (calculated, gas phase, 298.15 K, ±0.02 eV):

reaction: reaction enthalpy (eV)
[SiH3]CC(=S)c1ccco1 + C (methane) ⇌ Cc1ccco1 (2-methylfuran) + [SiH3]CC=S: 0.464
[SiH3]CC(=S)c1ccco1 + ClCl (chlorine) ⇌ [SiH3]C(Cl)C(=S)c1ccco1 + Cl (hydrogen chloride): -1.019
C#CC(C)=[N+]=[N-] + C (methane) ⇌ C#CC (propyne) + CC=[N+]=[N-]: 0.228
C#CC(C)=[N+]=[N-] + [H][H] (hydrogen) ⇌ C=CC(C)=[N+]=[N-]: -1.933
C#CCCC=[N+]=[N-] + O (water) ⇌ C#CCCCO + N#N (nitrogen): -2.520
C#CCCC=[N+]=[N-] + ClCl (chlorine) ⇌ C#CC(Cl)CC=[N+]=[N-] + Cl (hydrogen chloride): -1.171
C=CC(C)=[N+]=[N-] + BrBr (bromine) ⇌ CC(=[N+]=[N-])C(Br)CBr: -1.068
C=CC(C)=[N+]=[N-] + Cl (hydrogen chloride) ⇌ CC(=[N+]=[N-])C(C)Cl: -0.523
C=CCC(C)=[N+]=[N-] + C (methane) ⇌ C=C (ethylene) + CCC(C)=[N+]=[N-]: 0.221
C=CCC(C)=[N+]=[N-] + O (water) ⇌ CC(CCCO)=[N+]=[N-]: -0.390
C=CCCC=[N+]=[N-] + Cl (hydrogen chloride) ⇌ CC(Cl)CCC=[N+]=[N-]: -0.803
C=CCCC=[N+]=[N-] + O (water) ⇌ CC(O)CCC=[N+]=[N-]: -0.575
CC(=O)C(C)=[N+]=[N-] + C (methane) ⇌ CC (ethane) + CC(=O)C=[N+]=[N-]: 0.240
CC(=O)C(C)=[N+]=[N-] + O (water) ⇌ CC(=O)C(C)O + N#N (nitrogen): -2.259
CC(=O)OC(C)=[N+]=[N-] + ClCl (chlorine) ⇌ CC(=O)OC(CCl)=[N+]=[N-] + Cl (hydrogen chloride): -1.179
CC(=O)OC(C)=[N+]=[N-] + O (water) ⇌ CC(=O)OC(C)O + N#N (nitrogen): -3.330